Enthalpies of homolysis (calculated, gas phase, 298.15 K, ±1.8 kJ/mol)

**C#CC(C)CF**

{"bond": "C-C", "radicals_formed": "[C]#C + C[CH]CF", "enthalpy_of_homolysis_kj_per_mol": 518.3}
{"bond": "C-C", "radicals_formed": "C#C[CH]CF + [CH3] (methyl radical)", "enthalpy_of_homolysis_kj_per_mol": 334.8}
{"bond": "C-C", "radicals_formed": "C#C[CH]C + [CH2]F", "enthalpy_of_homolysis_kj_per_mol": 334.4}
{"bond": "C-F", "radicals_formed": "C#CC([CH2])C + [F] (fluorine atom)", "enthalpy_of_homolysis_kj_per_mol": 477.1}
{"bond": "C-H", "radicals_formed": "[C]#CC(C)CF + [H] (hydrogen atom)", "enthalpy_of_homolysis_kj_per_mol": 557.8}
{"bond": "C-H", "radicals_formed": "C#C[C](C)CF + [H] (hydrogen atom)", "enthalpy_of_homolysis_kj_per_mol": 368.7}
{"bond": "C-H", "radicals_formed": "C#CC([CH2])CF + [H] (hydrogen atom)", "enthalpy_of_homolysis_kj_per_mol": 430.7}
{"bond": "C-H", "radicals_formed": "C#CC(C)[CH]F + [H] (hydrogen atom)", "enthalpy_of_homolysis_kj_per_mol": 422.2}

**C#CC(C)CN(C)C**

{"bond": "C-C", "radicals_formed": "[C]#C + C[CH]CN(C)C", "enthalpy_of_homolysis_kj_per_mol": 515.3}
{"bond": "C-C", "radicals_formed": "C#C[CH]CN(C)C + [CH3] (methyl radical)", "enthalpy_of_homolysis_kj_per_mol": 325.8}
{"bond": "C-C", "radicals_formed": "C#C[CH]C + [CH2]N(C)C", "enthalpy_of_homolysis_kj_per_mol": 289.4}
{"bond": "C-N", "radicals_formed": "C#CC([CH2])C + C[N]C", "enthalpy_of_homolysis_kj_per_mol": 336.4}
{"bond": "C-N", "radicals_formed": "C#CC(C)C[N]C + [CH3] (methyl radical)", "enthalpy_of_homolysis_kj_per_mol": 323.9}
{"bond": "C-H", "radicals_formed": "[C]#CC(C)CN(C)C + [H] (hydrogen atom)", "enthalpy_of_homolysis_kj_per_mol": 556.6}
{"bond": "C-H", "radicals_formed": "C#C[C](C)CN(C)C + [H] (hydrogen atom)", "enthalpy_of_homolysis_kj_per_mol": 360.1}
{"bond": "C-H", "radicals_formed": "C#CC([CH2])CN(C)C + [H] (hydrogen atom)", "enthalpy_of_homolysis_kj_per_mol": 429.0}
{"bond": "C-H", "radicals_formed": "C#CC(C)[CH]N(C)C + [H] (hydrogen atom)", "enthalpy_of_homolysis_kj_per_mol": 387.8}
{"bond": "C-H", "radicals_formed": "C#CC(C)CN([CH2])C + [H] (hydrogen atom)", "enthalpy_of_homolysis_kj_per_mol": 387.0}